## Acidities (computed, gas phase, 298.15 K, ±3 kJ/mol)

### CC(C)CC(=O)Nc1cccc(C#N)c1

| ion formed | atom | deprotonation enthalpy (kJ/mol) |
| --- | --- | --- |
| CC(C)CC(=O)[N-]c1cccc(C#N)c1 | N | 1410 |
| CC(C)[CH-]C(=O)Nc1cccc(C#N)c1 | C | 1494 |

### CC(C)CC(=O)Nc1cccc(C(F)(F)F)c1

| ion formed | atom | deprotonation enthalpy (kJ/mol) |
| --- | --- | --- |
| CC(C)CC(=O)[N-]c1cccc(C(F)(F)F)c1 | N | 1423 |
| CC(C)[CH-]C(=O)Nc1cccc(C(F)(F)F)c1 | C | 1505 |

### CC(C)CC(=O)Nc1cccc(C(N)=O)c1

| ion formed | atom | deprotonation enthalpy (kJ/mol) |
| --- | --- | --- |
| CC(C)CC(=O)[N-]c1cccc(C(N)=O)c1 | N | 1425 |
| CC(C)CC(=O)Nc1cccc(C([NH-])=O)c1 | N | 1469 |
| CC(C)[CH-]C(=O)Nc1cccc(C(N)=O)c1 | C | 1504 |

### CC(C)CC(=O)Nc1cccc(C2CC2)c1

| ion formed | atom | deprotonation enthalpy (kJ/mol) |
| --- | --- | --- |
| CC(C)CC(=O)[N-]c1cccc(C2CC2)c1 | N | 1455 |
| CC(C)[CH-]C(=O)Nc1cccc(C2CC2)c1 | C | 1528 |

### CC(C)CC(=O)Nc1cccc(C=O)c1

| ion formed | atom | deprotonation enthalpy (kJ/mol) |
| --- | --- | --- |
| CC(C)CC(=O)[N-]c1cccc(C=O)c1 | N | 1424 |
| CC(C)[CH-]C(=O)Nc1cccc(C=O)c1 | C | 1508 |

### CC(C)CC(=O)Nc1cccc(CN)c1

| ion formed | atom | deprotonation enthalpy (kJ/mol) |
| --- | --- | --- |
| CC(C)CC(=O)[N-]c1cccc(CN)c1 | N | 1446 |
| CC(C)[CH-]C(=O)Nc1cccc(CN)c1 | C | 1524 |
| CC(C)CC(=O)Nc1cccc(C[NH-])c1 | N | 1611 |

### CC(C)CC(=O)Nc1cccc(CO)c1

| ion formed | atom | deprotonation enthalpy (kJ/mol) |
| --- | --- | --- |
| CC(C)CC(=O)[N-]c1cccc(CO)c1 | N | 1440 |
| CC(C)[CH-]C(=O)Nc1cccc(CO)c1 | C | 1519 |
| CC(C)CC(=O)Nc1cccc(C[O-])c1 | O | 1525 |

### CC(C)CC(=O)Nc1cccc(F)c1

| ion formed | atom | deprotonation enthalpy (kJ/mol) |
| --- | --- | --- |
| CC(C)CC(=O)[N-]c1cccc(F)c1 | N | 1437 |
| CC(C)[CH-]C(=O)Nc1cccc(F)c1 | C | 1516 |